## Tautomeric equilibria (computed, gas phase, 298.15 K, ±0.5 kcal/mol)

tautomer A: tautomer B | ΔH (A to B) (kcal/mol) | ΔG (A to B) (kcal/mol) | B at equilibrium (%)
C=CC=C(O)COC(=C)O: CC=CC(=O)COC(C)=O | -35.3 | -36.1 | >99
C=CCC(=O)COC(C)=O: CC=CC(=O)COC(C)=O | -4.3 | -4.4 | >99
C=CCC(O)=COC(C)=O: CC=CC(=O)COC(C)=O | -13.1 | -13.0 | >99
C=CCC(O)=COC(=C)O: CC=CC(=O)COC(C)=O | -38.6 | -39.1 | >99
CC(C)(C)c1ccc(C(=N)O)s1: CC(C)(C)c1ccc(C(N)=O)s1 | -11.2 | -11.5 | >99
N=C(O)C1CC(C(=O)O)C(=O)O1: NC(=O)C1CC(C(=O)O)C(=O)O1 | -12.5 | -12.8 | >99
NC(O)=C1CC(C(=O)O)C(=O)O1: NC(=O)C1CC(C(=O)O)C(=O)O1 | -26.1 | -25.5 | >99
NC(=O)C1CC(C(=O)O)=C(O)O1: NC(=O)C1CC(C(=O)O)C(=O)O1 | -8.4 | -8.5 | >99
N=C(O)C1CC(=C(O)O)C(=O)O1: NC(=O)C1CC(C(=O)O)C(=O)O1 | -21.0 | -21.5 | >99
C=C(O)OC1CC(OC)CO1: COC1COC(OC(C)=O)C1 | -24.4 | -25.2 | >99
COC(=O)C1=NC(=C(O)OC)C=C1: COC(=O)c1ccc(C(=O)OC)[nH]1 | -28.7 | -28.4 | >99
COC(=O)C1=NC(C(=O)OC)C=C1: COC(=O)c1ccc(C(=O)OC)[nH]1 | -28.6 | -27.9 | >99